Conformers of O=C(O)c1ccc(S(=O)(=O)Nc2ccccc2C(F)F)cn1 (computed, gas phase, atoms numbered as in the SMILES, hydrogens last, ±0.4 kJ/mol)

conformer,shape,ΔE (kJ/mol)
1,O1-C2-O3-H23 -180°; O1-C2-C4-C5 -1°; C6-C7-S8-O9 -33°; C7-S8-N11-C12 -61°; S8-N11-C12-C13 -61°; hydrogen bond O3-H···N22 1.99 Å,0.0
2,O1-C2-O3-H23 -180°; O1-C2-C4-C5 0°; C6-C7-S8-O9 149°; C7-S8-N11-C12 -62°; S8-N11-C12-C13 -61°; hydrogen bond O3-H···N22 1.99 Å,0.1
3,O1-C2-O3-H23 -180°; O1-C2-C4-C5 1°; C6-C7-S8-O9 150°; C7-S8-N11-C12 -62°; S8-N11-C12-C13 -68°; hydrogen bond O3-H···N22 2.00 Å,5.4
4,O1-C2-O3-H23 180°; O1-C2-C4-C5 1°; C6-C7-S8-O9 24°; C7-S8-N11-C12 -59°; S8-N11-C12-C13 90°; hydrogen bond O3-H···N22 2.00 Å,11.8
5,O1-C2-O3-H23 180°; O1-C2-C4-C5 1°; C6-C7-S8-O9 156°; C7-S8-N11-C12 -55°; S8-N11-C12-C13 97°; hydrogen bond O3-H···N22 2.00 Å,11.9